Bond dissociation enthalpy by substituent (computed, gas phase, 298.15 K, from a machine-learned potential, ±0.02 eV):

{"substituent": "dimethylamino", "molecule": "CN(C)CS(=O)(=O)NCc1ccccc1", "product": "CN(C)C[S](=O)=O + [NH]Cc1ccccc1", "bond_dissociation_enthalpy_ev": 2.906}
{"substituent": "amino", "molecule": "NCS(=O)(=O)NCc1ccccc1", "product": "NC[S](=O)=O + [NH]Cc1ccccc1", "bond_dissociation_enthalpy_ev": 3.204}
{"substituent": "hydroxy", "molecule": "O=S(=O)(CO)NCc1ccccc1", "product": "O=[S](=O)CO + [NH]Cc1ccccc1", "bond_dissociation_enthalpy_ev": 3.233}
{"substituent": "tert-butyl", "molecule": "CC(C)(C)CS(=O)(=O)NCc1ccccc1", "product": "CC(C)(C)C[S](=O)=O + [NH]Cc1ccccc1", "bond_dissociation_enthalpy_ev": 3.268}
{"substituent": "isopropyl", "molecule": "CC(C)CS(=O)(=O)NCc1ccccc1", "product": "CC(C)C[S](=O)=O + [NH]Cc1ccccc1", "bond_dissociation_enthalpy_ev": 3.279}
{"substituent": "methylthio", "molecule": "CSCS(=O)(=O)NCc1ccccc1", "product": "CSC[S](=O)=O + [NH]Cc1ccccc1", "bond_dissociation_enthalpy_ev": 3.279}
{"substituent": "aminomethyl", "molecule": "NCCS(=O)(=O)NCc1ccccc1", "product": "NCC[S](=O)=O + [NH]Cc1ccccc1", "bond_dissociation_enthalpy_ev": 3.283}
{"substituent": "ethyl", "molecule": "CCCS(=O)(=O)NCc1ccccc1", "product": "CCC[S](=O)=O + [NH]Cc1ccccc1", "bond_dissociation_enthalpy_ev": 3.308}
{"substituent": "vinyl", "molecule": "C=CCS(=O)(=O)NCc1ccccc1", "product": "C=CC[S](=O)=O + [NH]Cc1ccccc1", "bond_dissociation_enthalpy_ev": 3.311}
{"substituent": "hydroxymethyl", "molecule": "O=S(=O)(CCO)NCc1ccccc1", "product": "O=[S](=O)CCO + [NH]Cc1ccccc1", "bond_dissociation_enthalpy_ev": 3.336}
{"substituent": "ethynyl", "molecule": "C#CCS(=O)(=O)NCc1ccccc1", "product": "C#CC[S](=O)=O + [NH]Cc1ccccc1", "bond_dissociation_enthalpy_ev": 3.351}
{"substituent": "fluoro", "molecule": "O=S(=O)(CF)NCc1ccccc1", "product": "O=[S](=O)CF + [NH]Cc1ccccc1", "bond_dissociation_enthalpy_ev": 3.356}
{"substituent": "carbamoyl", "molecule": "NC(=O)CS(=O)(=O)NCc1ccccc1", "product": "NC(=O)C[S](=O)=O + [NH]Cc1ccccc1", "bond_dissociation_enthalpy_ev": 3.384}
{"substituent": "chloro", "molecule": "O=S(=O)(CCl)NCc1ccccc1", "product": "O=[S](=O)CCl + [NH]Cc1ccccc1", "bond_dissociation_enthalpy_ev": 3.402}
{"substituent": "formyl", "molecule": "O=CCS(=O)(=O)NCc1ccccc1", "product": "O=CC[S](=O)=O + [NH]Cc1ccccc1", "bond_dissociation_enthalpy_ev": 3.408}
{"substituent": "bromo", "molecule": "O=S(=O)(CBr)NCc1ccccc1", "product": "O=[S](=O)CBr + [NH]Cc1ccccc1", "bond_dissociation_enthalpy_ev": 3.416}
{"substituent": "methoxycarbonyl", "molecule": "COC(=O)CS(=O)(=O)NCc1ccccc1", "product": "COC(=O)C[S](=O)=O + [NH]Cc1ccccc1", "bond_dissociation_enthalpy_ev": 3.447}
{"substituent": "carboxy", "molecule": "O=C(O)CS(=O)(=O)NCc1ccccc1", "product": "O=C(O)C[S](=O)=O + [NH]Cc1ccccc1", "bond_dissociation_enthalpy_ev": 3.455}
{"substituent": "cyano", "molecule": "N#CCS(=O)(=O)NCc1ccccc1", "product": "N#CC[S](=O)=O + [NH]Cc1ccccc1", "bond_dissociation_enthalpy_ev": 3.474}
{"substituent": "methylsulfonyl", "molecule": "CS(=O)(=O)CS(=O)(=O)NCc1ccccc1", "product": "CS(=O)(=O)C[S](=O)=O + [NH]Cc1ccccc1", "bond_dissociation_enthalpy_ev": 3.576}

{"substituent": "aminomethyl", "molecule": "N#CCNCCN", "product": "N#C[CH]NCCN + [H]", "bond_dissociation_enthalpy_ev": 3.513}
{"substituent": "acetyl", "molecule": "CC(=O)CNCC#N", "product": "CC(=O)CN[CH]C#N + [H]", "bond_dissociation_enthalpy_ev": 3.543}
{"substituent": "formyl", "molecule": "N#CCNCC=O", "product": "N#C[CH]NCC=O + [H]", "bond_dissociation_enthalpy_ev": 3.556}
{"substituent": "benzyl", "molecule": "N#CCNCCc1ccccc1", "product": "N#C[CH]NCCc1ccccc1 + [H]", "bond_dissociation_enthalpy_ev": 3.564}
{"substituent": "acetamido", "molecule": "CC(=O)NCNCC#N", "product": "CC(=O)NCN[CH]C#N + [H]", "bond_dissociation_enthalpy_ev": 3.568}
{"substituent": "mercapto", "molecule": "N#CCNCS", "product": "N#C[CH]NCS + [H]", "bond_dissociation_enthalpy_ev": 3.569}
{"substituent": "isopropyl", "molecule": "CC(C)CNCC#N", "product": "CC(C)CN[CH]C#N + [H]", "bond_dissociation_enthalpy_ev": 3.584}
{"substituent": "dimethylamino", "molecule": "CN(C)CNCC#N", "product": "CN(C)CN[CH]C#N + [H]", "bond_dissociation_enthalpy_ev": 3.586}
{"substituent": "cyclopropyl", "molecule": "N#CCNCC1CC1", "product": "N#C[CH]NCC1CC1 + [H]", "bond_dissociation_enthalpy_ev": 3.597}
{"substituent": "methyl", "molecule": "CCNCC#N", "product": "CCN[CH]C#N + [H]", "bond_dissociation_enthalpy_ev": 3.597}
{"substituent": "carbamoyl", "molecule": "N#CCNCC(N)=O", "product": "N#C[CH]NCC(N)=O + [H]", "bond_dissociation_enthalpy_ev": 3.602}
{"substituent": "hydroxymethyl", "molecule": "N#CCNCCO", "product": "N#C[CH]NCCO + [H]", "bond_dissociation_enthalpy_ev": 3.603}
{"substituent": "phenyl", "molecule": "N#CCNCc1ccccc1", "product": "N#C[CH]NCc1ccccc1 + [H]", "bond_dissociation_enthalpy_ev": 3.621}
{"substituent": "carboxy", "molecule": "N#CCNCC(=O)O", "product": "N#C[CH]NCC(=O)O + [H]", "bond_dissociation_enthalpy_ev": 3.626}
{"substituent": "methylthio", "molecule": "CSCNCC#N", "product": "CSCN[CH]C#N + [H]", "bond_dissociation_enthalpy_ev": 3.637}
{"substituent": "acetoxy", "molecule": "CC(=O)OCNCC#N", "product": "CC(=O)OCN[CH]C#N + [H]", "bond_dissociation_enthalpy_ev": 3.641}
{"substituent": "vinyl", "molecule": "C=CCNCC#N", "product": "C=CCN[CH]C#N + [H]", "bond_dissociation_enthalpy_ev": 3.660}
{"substituent": "methoxycarbonyl", "molecule": "COC(=O)CNCC#N", "product": "COC(=O)CN[CH]C#N + [H]", "bond_dissociation_enthalpy_ev": 3.669}
{"substituent": "bromo", "molecule": "N#CCNCBr", "product": "N#C[CH]NCBr + [H]", "bond_dissociation_enthalpy_ev": 3.685}
{"substituent": "cyano", "molecule": "N#CCNCC#N", "product": "N#C[CH]NCC#N + [H]", "bond_dissociation_enthalpy_ev": 3.701}

{"substituent": "4-pyridyl", "molecule": "O=[N+]([O-])CC(CO)c1ccncc1", "product": "[O]CC(C[N+](=O)[O-])c1ccncc1 + [H]", "bond_dissociation_enthalpy_ev": 4.577}
{"substituent": "H", "molecule": "O=[N+]([O-])CCCO", "product": "[O]CCC[N+](=O)[O-] + [H]", "bond_dissociation_enthalpy_ev": 4.577}
{"substituent": "chloromethyl", "molecule": "O=[N+]([O-])CC(CO)CCl", "product": "[O]CC(CCl)C[N+](=O)[O-] + [H]", "bond_dissociation_enthalpy_ev": 4.587}
{"substituent": "difluoromethyl", "molecule": "O=[N+]([O-])CC(CO)C(F)F", "product": "[O]CC(C[N+](=O)[O-])C(F)F + [H]", "bond_dissociation_enthalpy_ev": 4.604}
{"substituent": "acetoxy", "molecule": "CC(=O)OC(CO)C[N+](=O)[O-]", "product": "CC(=O)OC(C[O])C[N+](=O)[O-] + [H]", "bond_dissociation_enthalpy_ev": 4.610}
{"substituent": "amino", "molecule": "NC(CO)C[N+](=O)[O-]", "product": "NC(C[O])C[N+](=O)[O-] + [H]", "bond_dissociation_enthalpy_ev": 4.637}